Vibrations, calculated (gas phase, harmonic)

**C#Cc1nncc(C(C)C)c1C(=O)Oc1cnc(Br)nc1, C14H11BrN4O2**

Vibrational wavenumbers, cm⁻¹: 18, 24, 32, 42, 56, 72, 92, 117, 127, 139, 176, 195, 231, 248, 262, 267, 288, 318, 329, 344, 372, 417, 420, 440, 471, 506, 517, 541, 580, 605, 632, 638, 660, 676, 679, 749, 766, 779, 818, 862, 868, 884, 935, 941, 959, 975, 977, 983, 1048, 1054, 1092, 1127, 1142, 1176, 1187, 1198, 1200, 1257, 1264, 1278, 1314, 1332, 1346, 1394, 1406, 1406, 1426, 1430, 1451, 1494, 1500, 1516, 1518, 1583, 1596, 1603, 1624, 1811, 2175, 3036, 3042, 3052, 3113, 3120, 3124, 3135, 3192, 3200, 3203, 3456
Zero-point energy: 602 kJ/mol
Entropy at 298.15 K (vibrations below 60 cm^-1 counted as 60): 612.0 J/(mol K)
Rotational constants (GHz): 0.581, 0.101, 0.091

**C#Cc1nncc(N)c1C, C7H7N3**

Vibrational wavenumbers, cm⁻¹: 94, 143, 148, 186, 250, 302, 354, 380, 391, 467, 507, 544, 554, 568, 636, 650, 662, 667, 777, 863, 908, 938, 1051, 1057, 1124, 1145, 1197, 1259, 1346, 1387, 1417, 1473, 1499, 1503, 1605, 1618, 1668, 2173, 3026, 3086, 3155, 3168, 3462, 3585, 3694
Zero-point energy: 339 kJ/mol
Entropy at 298.15 K (vibrations below 60 cm^-1 counted as 60): 389.7 J/(mol K)
Rotational constants (GHz): 2.282, 1.222, 0.800

**C#Cc1nncc(NC)n1, C6H6N4**

Vibrational wavenumbers, cm⁻¹: 66, 111, 123, 128, 191, 223, 320, 344, 437, 481, 514, 536, 634, 660, 665, 701, 729, 804, 898, 990, 1002, 1081, 1118, 1162, 1184, 1232, 1348, 1367, 1438, 1464, 1488, 1515, 1545, 1588, 1632, 2183, 3052, 3122, 3159, 3172, 3464, 3677
Zero-point energy: 308 kJ/mol
Entropy at 298.15 K (vibrations below 60 cm^-1 counted as 60): 400.6 J/(mol K)
Rotational constants (GHz): 2.237, 1.080, 0.732

**C#Cc1nncc(OCC)c1O, C8H8N2O2**

Vibrational wavenumbers, cm⁻¹: 53, 106, 109, 125, 160, 198, 253, 287, 313, 337, 400, 433, 481, 510, 568, 605, 617, 619, 637, 686, 716, 787, 837, 878, 896, 906, 1016, 1105, 1143, 1150, 1188, 1194, 1281, 1315, 1325, 1350, 1379, 1408, 1438, 1494, 1509, 1514, 1530, 1584, 1653, 2164, 3025, 3057, 3072, 3138, 3146, 3218, 3457, 3734
Zero-point energy: 395 kJ/mol
Entropy at 298.15 K (vibrations below 60 cm^-1 counted as 60): 434.6 J/(mol K)
Rotational constants (GHz): 2.043, 0.582, 0.455

**C#Cc1nncc(Sc2ccc(C(C)C)cc2)n1, C14H13N3S**

Vibrational wavenumbers, cm⁻¹: 18, 26, 32, 48, 100, 119, 126, 143, 180, 216, 238, 238, 260, 299, 321, 328, 372, 413, 424, 445, 459, 504, 518, 550, 573, 634, 645, 646, 665, 672, 695, 749, 783, 807, 852, 854, 903, 914, 918, 934, 974, 975, 991, 1009, 1035, 1073, 1076, 1119, 1128, 1140, 1176, 1179, 1202, 1225, 1245, 1301, 1323, 1351, 1355, 1377, 1404, 1408, 1422, 1441, 1493, 1498, 1510, 1513, 1525, 1533, 1548, 1609, 1644, 2184, 3034, 3036, 3039, 3108, 3113, 3118, 3120, 3177, 3180, 3198, 3200, 3216, 3463
Zero-point energy: 626 kJ/mol
Entropy at 298.15 K (vibrations below 60 cm^-1 counted as 60): 551.4 J/(mol K)
Rotational constants (GHz): 1.159, 0.158, 0.147